Bonds broken and formed, computed (gas phase, 298.15 K, bond dissociation enthalpies in kJ/mol, ±2 kJ/mol)

CP(C)C1CCCC(N)C1 + [H][H] -> N + CP(C)C1CCCCC1; broken N-C in CP(C)C1CCCC(N)C1 362.6, H-H in [H][H] 435.4; formed N-H in N 448.6, C-H in CP(C)C1CCCCC1 414.0; ΔH 798.0 - 862.6 = -64.6 kJ/mol